Computed isomers (isolated molecules, 298.15 K)

C10H20N2O2S (±0.2 kcal/mol):

isomer,relative enthalpy (kcal/mol)
N[C@H]1CC[C@@H]1S(=O)(=O)NC1CCCCC1,0.0
N[C@H]1CC[C@H]1S(=O)(=O)NC1CCCCC1,2.5

C7H13OP (±0.19 kcal/mol):

isomer,relative enthalpy (kcal/mol)
C/C=C\C(=O)CP(C)C,2.1
C/C=C/C(=O)CP(C)C,0.0

C11H17NOSSi (±0.7 kcal/mol):

isomer,relative enthalpy (kcal/mol)
C[Si](C)(C)CC(=O)SCc1ccncc1,8.4
C[Si](C)(C)CSC(=O)Cc1ccncc1,11.4
CSc1ccc([Si](C)(C)C)c(C(N)=O)c1,0.0

C7H8N2O2 (±0.2 kcal/mol):

isomer,relative enthalpy (kcal/mol)
C=C[C@H](C#N)N/C=C/C(=O)O,3.0
C=C[C@H](C#N)N/C=C\C(=O)O,0.0

C7H11NO3 (±0.5 kcal/mol):

isomer,relative enthalpy (kcal/mol)
CC(=O)O[C@H]1CCN(C=O)C1,0.0
CC(=O)COC(=N)CC(C)=O,18.7
CC(=O)C/N=C/COC(C)=O,19.9
C#CC[C@H](NCOC)C(=O)O,55.0
C#CCCOC(=O)OCCN,48.2
CC(=O)O[C@H](CO)CCC#N,9.1
O=CN1CC[C@H](CO)CC1=O,0.6
C=CCCC(=N)OCC(=O)O,20.0
C=C[C@H](O/C=C\N)C(=O)OC,46.6
CC(=O)C[C@H]1C(=O)OC[C@H]1N,4.1
CC(=O)[C@H]1CC[C@H]([N+](=O)[O-])C1,66.4
C/N=C(\CCC(C)=O)C(=O)O,7.8

C9H18S (±0.2 kcal/mol):

isomer,relative enthalpy (kcal/mol)
CC[C@H]1CCC[C@H](SC)C1,0.7
CC[C@H]1CCC[C@@H](SC)C1,0.0

C13H18BrN3O4 (±0.3 kcal/mol):

isomer,relative enthalpy (kcal/mol)
CC(=O)N[C@](C)(CN)O[C@@]1(C(=O)Oc2cc[nH]c2)C[C@H]1Br,1.9
CC(=O)N[C@](C)(CN)O[C@]1(C(=O)Oc2cc[nH]c2)C[C@H]1Br,0.0
CC(=O)N[C@](C)(CN)O[C@@]1(C(=O)Oc2cc[nH]c2)C[C@@H]1Br,3.8
CC(=O)N[C@](C)(CN)O[C@]1(C(=O)Oc2cc[nH]c2)C[C@@H]1Br,4.2

C5H10BrClOS (±0.4 kcal/mol):

isomer,relative enthalpy (kcal/mol)
C[S@](=O)[C@H](Br)CCCCl,0.9
C[S@](=O)CC[C@H](Br)CCl,0.0